Calculated isomers (isolated molecules, 298.15 K, machine-learned potential, ±0.9 kJ/mol)

**C6H9NO2**

isomer                     ΔH relative to the lowest isomer listed (kJ/mol)
C=C[C@@H]1C[C@H](N)OC1=O   0
C=C[C@@H]1C[C@@H](N)OC1=O  3

**C9H7Cl2NO**

isomer                              ΔH relative to the lowest isomer listed (kJ/mol)
O=C1N[C@@H](Cl)[C@@H]1c1ccc(Cl)cc1  0
O=C1N[C@@H](Cl)[C@H]1c1ccc(Cl)cc1   3